Computed bonds broken and formed (isolated molecules, 298.15 K, bond dissociation enthalpies in kJ/mol, ±2 kJ/mol):

[N-]=[N+]=CCC=CCCc1ccccc1 + O (water) → OC=CCCc1ccccc1 + CC=[N+]=[N-]: ΔH 36 kJ/mol
  broken: C-C in [N-]=[N+]=CCC=CCCc1ccccc1 351, O-H in O (water) 496
  formed: C-O in OC=CCCc1ccccc1 463, C-H in CC=[N+]=[N-] 348

COC(=O)CN=C(COC(F)(F)F)OC + C (methane) → CC (ethane) + COC(COC(F)(F)F)=NCC(=O)O: ΔH -28 kJ/mol
  broken: C-O in COC(=O)CN=C(COC(F)(F)F)OC 373, C-H in C (methane) 438
  formed: C-C in CC (ethane) 377, O-H in COC(COC(F)(F)F)=NCC(=O)O 462

c1ccc(C2CCOC2)cc1 + ClCl (chlorine) → Clc1cccc(C2CCOC2)c1 + Cl (hydrogen chloride): ΔH -125 kJ/mol
  broken: C-H in c1ccc(C2CCOC2)cc1 470, Cl-Cl in ClCl (chlorine) 242
  formed: C-Cl in Clc1cccc(C2CCOC2)c1 406, H-Cl in Cl (hydrogen chloride) 431

CC1CC(C(C)C)OC1=O + N (ammonia) → CN (methylamine) + CCC1CC(C)C(=O)O1: ΔH 54 kJ/mol
  broken: C-C in CC1CC(C(C)C)OC1=O 375, N-H in N (ammonia) 449
  formed: C-N in CN (methylamine) 352, C-H in CCC1CC(C)C(=O)O1 418

CCC(Cc1cccs1)C(=O)O + Cl (hydrogen chloride) → O=C(O)C(Cl)Cc1cccs1 + CC (ethane): ΔH 38 kJ/mol
  broken: C-C in CCC(Cc1cccs1)C(=O)O 347, Cl-H in Cl (hydrogen chloride) 431
  formed: C-Cl in O=C(O)C(Cl)Cc1cccs1 317, C-H in CC (ethane) 423